Conformers of COC(=O)[C@@]12CCCSC[C@@H]1C[C@@H](/N=N/c1nnn[nH]1)O2 (calculated, gas phase, atoms numbered as in the SMILES, hydrogens last, ±0.4 kJ/mol):

conformer	shape	ΔE (kJ/mol)
1	C1-O2-C3-O4 1°; O2-C3-C5-C6 -67°; C12-C13-N14-N15 -136°; N14-N15-C16-N17 -151°; hydrogen bond N20-H···O4 2.01 Å	0.00
2	C1-O2-C3-O4 -2°; O2-C3-C5-C6 65°; C12-C13-N14-N15 -99°; N14-N15-C16-N17 170°; hydrogen bond N20-H···O4 2.24 Å	4.11
3	C1-O2-C3-O4 -1°; O2-C3-C5-C6 -77°; C12-C13-N14-N15 -119°; N14-N15-C16-N17 -172°	13.43